## Conformers (computed, isolated molecules, atoms numbered as in the SMILES, hydrogens last, from a machine-learned potential, ±0.4 kJ/mol)

### C=Cc1c(OC[C@@H](C)c2ccnnc2[N+](=O)[O-])nnc2conc12

conformer  shape                                                                                        relative energy (kJ/mol)
1          C1-C2-C3-C4 -180°; C3-C4-O5-C6 -176°; C4-O5-C6-C7 174°; O5-C6-C7-C8 179°; C6-C7-C9-C10 -66°  0.00
2          C1-C2-C3-C4 -179°; C3-C4-O5-C6 177°; C4-O5-C6-C7 99°; O5-C6-C7-C8 174°; C6-C7-C9-C10 -83°    0.56
3          C1-C2-C3-C4 -180°; C3-C4-O5-C6 168°; C4-O5-C6-C7 -73°; O5-C6-C7-C8 -179°; C6-C7-C9-C10 96°   3.97
4          C1-C2-C3-C4 -180°; C3-C4-O5-C6 -178°; C4-O5-C6-C7 180°; O5-C6-C7-C8 -60°; C6-C7-C9-C10 -84°  4.44
5          C1-C2-C3-C4 -179°; C3-C4-O5-C6 -177°; C4-O5-C6-C7 -177°; O5-C6-C7-C8 62°; C6-C7-C9-C10 -79°  7.35

### OB(O)[C@@H]1NCC[C@@H]2CC[C@@H]21

conformer  shape                                                                                                                                         relative energy (kJ/mol)
1          H12-O1-B2-O3 179°; O1-B2-O3-H13 -2°; O1-B2-C4-N5 -20°; B2 on C4 equatorial; C9 on C8 axial; C10 on C11 axial; hydrogen bond O1-H···N5 2.23 Å  0.00
2          H12-O1-B2-O3 178°; O1-B2-O3-H13 180°; O1-B2-C4-N5 161°; hydrogen bond O3-H···N5 2.18 Å                                                        20.89
3          H12-O1-B2-O3 -1°; O1-B2-O3-H13 -1°; O1-B2-C4-N5 -29°; B2 on C4 equatorial; C9 on C8 axial; C10 on C11 axial                                   22.42

### OB(O)[C@@H]1NCC[C@@H]2CC[C@H]21

conformer  shape                                                                                                                                                       relative energy (kJ/mol)
1          H12-O1-B2-O3 1°; O1-B2-O3-H13 -179°; O1-B2-C4-N5 -161°; B2 on C4 equatorial; C9 on C8 equatorial; C10 on C11 equatorial; hydrogen bond O3-H···N5 2.22 Å     0.00
2          H12-O1-B2-O3 179°; O1-B2-O3-H13 -2°; O1-B2-C4-N5 -21°; B2 on C4 equatorial; C9 on C8 equatorial; C10 on C11 equatorial; hydrogen bond O1-H···N5 2.24 Å      1.54
3          H12-O1-B2-O3 -180°; O1-B2-O3-H13 -178°; O1-B2-C4-N5 -162°; B2 on C4 equatorial; C9 on C8 equatorial; C10 on C11 equatorial; hydrogen bond O3-H···N5 2.23 Å  8.28
4          H12-O1-B2-O3 1°; O1-B2-O3-H13 1°; O1-B2-C4-N5 -151°; B2 on C4 equatorial; C9 on C8 equatorial; C10 on C11 equatorial                                        24.50

### OB(O)[C@@H]1NCC[C@H]2CC[C@@H]21

conformer  shape                                                                                                                                              relative energy (kJ/mol)
1          H12-O1-B2-O3 180°; O1-B2-O3-H13 -2°; O1-B2-C4-N5 -21°; B2 on C4 axial; C9 on C8 equatorial; C10 on C11 equatorial; hydrogen bond O1-H···N5 2.16 Å  0.00
2          H12-O1-B2-O3 -179°; O1-B2-O3-H13 -1°; O1-B2-C4-N5 -8°; B2 on C4 axial; C9 on C8 equatorial; C10 on C11 equatorial                                  21.16
3          H12-O1-B2-O3 0°; O1-B2-O3-H13 -1°; O1-B2-C4-N5 -16°; B2 on C4 axial; C9 on C8 equatorial; C10 on C11 equatorial                                    31.81
4          H12-O1-B2-O3 2°; O1-B2-O3-H13 1°; O1-B2-C4-N5 27°                                                                                                  38.05
5          H12-O1-B2-O3 -177°; O1-B2-O3-H13 -175°; O1-B2-C4-N5 -141°                                                                                          43.24

### CC(=O)CC[C@@H](Br)[C@@H]1CO1

conformer  shape                                                                     relative energy (kJ/mol)
1          C1-C2-C4-C5 161°; C2-C4-C5-C6 -60°; C4-C5-C6-Br7 -176°; C5-C6-C8-C9 148°  0.00
2          C1-C2-C4-C5 -160°; C2-C4-C5-C6 83°; C4-C5-C6-Br7 -179°; C5-C6-C8-C9 150°  1.32
3          C1-C2-C4-C5 -175°; C2-C4-C5-C6 63°; C4-C5-C6-Br7 59°; C5-C6-C8-C9 143°    3.57
4          C1-C2-C4-C5 178°; C2-C4-C5-C6 -179°; C4-C5-C6-Br7 177°; C5-C6-C8-C9 152°  7.16
5          C1-C2-C4-C5 178°; C2-C4-C5-C6 175°; C4-C5-C6-Br7 -66°; C5-C6-C8-C9 138°   8.72

### CN(C)c1cccc(/C=C/CC(=O)O)c1

conformer  shape                                                                                                  relative energy (kJ/mol)
1          C1-N2-C4-C5 165°; C7-C8-C9-C10 -161°; C9-C10-C11-C12 130°; C10-C11-C12-O13 15°; C11-C12-O14-H29 -178°  0.00
2          C1-N2-C4-C5 -18°; C7-C8-C9-C10 -1°; C9-C10-C11-C12 130°; C10-C11-C12-O13 14°; C11-C12-O14-H29 -178°    0.84
3          C1-N2-C4-C5 -20°; C7-C8-C9-C10 15°; C9-C10-C11-C12 131°; C10-C11-C12-O13 18°; C11-C12-O14-H29 -178°    0.88
4          C1-N2-C4-C5 -18°; C7-C8-C9-C10 172°; C9-C10-C11-C12 -116°; C10-C11-C12-O13 123°; C11-C12-O14-H29 180°  1.67